Computed conformers (gas phase, atoms numbered as in the SMILES, hydrogens last, ±0.004 eV)

Oc1c[nH]c2cc(Br)ccc12:

conformer  shape               energy above the lowest (eV)
1          H12-O1-C2-C3 0°     0.000
2          H12-O1-C2-C3 -179°  0.001

C=C[C@@H](N)CC(=O)OC:

conformer  shape                                                                                                                      energy above the lowest (eV)
1          C1-C2-C3-N4 124°; C2-C3-N4-H14 -173°; C2-C3-C5-C6 177°; C3-C5-C6-O7 1°; C5-C6-O8-C9 -179°; hydrogen bond N4-H···O7 2.28 Å  0.000
2          C1-C2-C3-N4 120°; C2-C3-N4-H14 -58°; C2-C3-C5-C6 -62°; C3-C5-C6-O7 -12°; C5-C6-O8-C9 178°; hydrogen bond N4-H···O7 2.26 Å  0.027
3          C1-C2-C3-N4 4°; C2-C3-N4-H14 -176°; C2-C3-C5-C6 173°; C3-C5-C6-O7 -7°; C5-C6-O8-C9 179°                                    0.046
4          C1-C2-C3-N4 130°; C2-C3-N4-H14 -59°; C2-C3-C5-C6 65°; C3-C5-C6-O7 57°; C5-C6-O8-C9 178°                                    0.067
5          C1-C2-C3-N4 132°; C2-C3-N4-H14 -59°; C2-C3-C5-C6 68°; C3-C5-C6-O7 45°; C5-C6-O8-C9 -178°                                   0.068

CN(C)[C@@]1(NN)CC[C@@H](C#N)C[C@H](C=O)C1:

conformer  shape                                                                                                      energy above the lowest (eV)
1          C1-N2-C4-N5 176°; N2-C4-N5-N6 45°; C4-N5-N6-H24 97°; C12-C13-C14-O15 133°; hydrogen bond N6-H···N2 2.26 Å  0.000
2          C1-N2-C4-N5 -172°; N2-C4-N5-N6 58°; C4-N5-N6-H24 -69°; C12-C13-C14-O15 3°                                  0.018
3          C1-N2-C4-N5 175°; N2-C4-N5-N6 -40°; C4-N5-N6-H24 15°; C12-C13-C14-O15 13°; hydrogen bond N6-H···N2 2.17 Å  0.036
4          C1-N2-C4-N5 -84°; N2-C4-N5-N6 73°; C4-N5-N6-H24 92°; C12-C13-C14-O15 1°                                    0.095
5          C1-N2-C4-N5 67°; N2-C4-N5-N6 172°; C4-N5-N6-H24 -90°; C12-C13-C14-O15 129°                                 0.150

CN(C)[C@@]1(NN)CC[C@H](C#N)C[C@@H](C=O)C1:

conformer  shape                                                                                                        energy above the lowest (eV)
1          C1-N2-C4-N5 -169°; N2-C4-N5-N6 51°; C4-N5-N6-H24 -26°; C12-C13-C14-O15 126°; hydrogen bond N6-H···N2 2.29 Å  0.000
2          C1-N2-C4-N5 -66°; N2-C4-N5-N6 -49°; C4-N5-N6-H24 26°; C12-C13-C14-O15 142°; hydrogen bond N6-H···N2 2.26 Å   0.026
3          C1-N2-C4-N5 173°; N2-C4-N5-N6 -70°; C4-N5-N6-H24 161°; C12-C13-C14-O15 2°                                    0.086
4          C1-N2-C4-N5 -89°; N2-C4-N5-N6 62°; C4-N5-N6-H24 87°; C12-C13-C14-O15 2°                                      0.178
5          C1-N2-C4-N5 55°; N2-C4-N5-N6 -87°; C4-N5-N6-H24 -96°; C12-C13-C14-O15 9°                                     0.186

CN(C)[C@@]1(NN)CC[C@H](C#N)C[C@H](C=O)C1:

conformer  shape                                                                                                      energy above the lowest (eV)
1          C1-N2-C4-N5 50°; N2-C4-N5-N6 46°; C4-N5-N6-H24 -19°; C12-C13-C14-O15 129°; hydrogen bond N6-H···N2 2.26 Å  0.000
2          C1-N2-C4-N5 -86°; N2-C4-N5-N6 56°; C4-N5-N6-H24 150°; C12-C13-C14-O15 2°                                   0.013
3          C1-N2-C4-N5 -176°; N2-C4-N5-N6 49°; C4-N5-N6-H24 -22°; C12-C13-C14-O15 8°; hydrogen bond N6-H···N2 2.26 Å  0.032
4          C1-N2-C4-N5 -62°; N2-C4-N5-N6 178°; C4-N5-N6-H24 -93°; C12-C13-C14-O15 -130°                               0.068
5          C1-N2-C4-N5 -67°; N2-C4-N5-N6 -87°; C4-N5-N6-H24 146°; C12-C13-C14-O15 0°                                  0.069

CN(C)CC(=O)OC[SiH3]:

conformer  shape                                                                   energy above the lowest (eV)
1          C1-N2-C4-C5 65°; N2-C4-C5-O6 0°; C4-C5-O7-C8 180°; C5-O7-C8-Si9 180°    0.000
2          C1-N2-C4-C5 -64°; N2-C4-C5-O6 -3°; C4-C5-O7-C8 -180°; C5-O7-C8-Si9 87°  0.016
3          C1-N2-C4-C5 -70°; N2-C4-C5-O6 -3°; C4-C5-O7-C8 179°; C5-O7-C8-Si9 178°  0.028
4          C1-N2-C4-C5 168°; N2-C4-C5-O6 -4°; C4-C5-O7-C8 -180°; C5-O7-C8-Si9 87°  0.043
5          C1-N2-C4-C5 -60°; N2-C4-C5-O6 90°; C4-C5-O7-C8 176°; C5-O7-C8-Si9 -84°  0.046